Calculated electron affinities of radicals (isolated molecules, 298.15 K, from a machine-learned potential, ±2 kJ/mol)

radical: anion | electron affinity (kJ/mol)
C#Cc1ccc2cc(C([NH])=O)oc2c1: C#Cc1ccc2cc(C([NH-])=O)oc2c1 | 323.5
[C]#Cc1ccc2cc(C)oc2c1: [C-]#Cc1ccc2cc(C)oc2c1 | 296.4
[C]#Cc1ccc2cc(C3CC3)oc2c1: [C-]#Cc1ccc2cc(C3CC3)oc2c1 | 296.5
[C]#Cc1ccc2cc(C=C)oc2c1: [C-]#Cc1ccc2cc(C=C)oc2c1 | 307.7
[C]#Cc1ccc2cc(C=O)oc2c1: [C-]#Cc1ccc2cc(C=O)oc2c1 | 340.7
[C]#Cc1ccc2cc(CC)oc2c1: [C-]#Cc1ccc2cc(CC)oc2c1 | 296.6